Conformers (calculated, gas phase, atoms numbered as in the SMILES, hydrogens last, ±0.004 eV):

c1cncc(Oc2cnc3[nH]cnc3c2)c1

conformer: shape | energy above the lowest (eV)
1: C4-C5-O6-C7 170°; C5-O6-C7-C8 -78° | 0.000
2: C4-C5-O6-C7 151°; C5-O6-C7-C8 136° | 0.006
3: C4-C5-O6-C7 11°; C5-O6-C7-C8 75° | 0.009
4: C4-C5-O6-C7 37°; C5-O6-C7-C8 -138° | 0.016

O=S(=O)(N[C@@H]1CN[C@H](C(F)(F)F)S1)c1ccccc1

1: O1-S2-N4-C5 50°; S2-N4-C5-C6 -92°; N7-C8-C9-F10 -54°; O1-S2-C14-C15 167° | 0.000
2: O1-S2-N4-C5 -19°; S2-N4-C5-C6 -75°; N7-C8-C9-F10 -176°; O1-S2-C14-C15 -11° | 0.049
3: O1-S2-N4-C5 -17°; S2-N4-C5-C6 -82°; N7-C8-C9-F10 -174°; O1-S2-C14-C15 177° | 0.049
4: O1-S2-N4-C5 -153°; S2-N4-C5-C6 -89°; N7-C8-C9-F10 66°; O1-S2-C14-C15 137° | 0.052
5: O1-S2-N4-C5 -166°; S2-N4-C5-C6 65°; N7-C8-C9-F10 69°; O1-S2-C14-C15 138°; hydrogen bond N7-H···O3 2.12 Å | 0.094

CC(=O)O[C@@H]1O[C@H]1C1CC1

1: C1-C2-O4-C5 177°; C2-O4-C5-O6 -96°; O6-C7-C8-C9 24° | 0.000
2: C1-C2-O4-C5 177°; C2-O4-C5-O6 -96°; O6-C7-C8-C9 -99° | 0.025
3: C1-C2-O4-C5 178°; C2-O4-C5-O6 166°; O6-C7-C8-C9 23° | 0.033
4: C1-C2-O4-C5 177°; C2-O4-C5-O6 164°; O6-C7-C8-C9 -99° | 0.058

F[C@@]12CCC[C@@H]1CC[C@H](Oc1ccncn1)C2

1: C8-C9-O10-C11 160°; C9-O10-C11-C12 178°; F1 on C2 equatorial; C3 on C2 axial; C5 on C6 equatorial; O10 on C9 axial | 0.000
2: C8-C9-O10-C11 80°; C9-O10-C11-C12 -179°; F1 on C2 equatorial; C3 on C2 axial; C5 on C6 equatorial; O10 on C9 axial | 0.003
3: C8-C9-O10-C11 80°; C9-O10-C11-C12 -179°; F1 on C2 equatorial; C3 on C2 axial; C5 on C6 equatorial; O10 on C9 axial | 0.006
4: C8-C9-O10-C11 81°; C9-O10-C11-C12 -180°; F1 on C2 axial; C3 on C2 equatorial; C5 on C6 axial; O10 on C9 equatorial | 0.020
5: C8-C9-O10-C11 158°; C9-O10-C11-C12 -180°; F1 on C2 axial; C3 on C2 equatorial; C5 on C6 axial; O10 on C9 equatorial | 0.033